Calculated bond strengths (isolated molecules, 298.15 K, ±2 kJ/mol):

**CN(C)c1ccnc(C(N)=O)c1**

bond	radicals formed	bond dissociation enthalpy (kJ/mol)
N-H	CN(C)c1ccnc(C([NH])=O)c1 + [H]	484.9
C-H	CN(C)c1[c]c(C(N)=O)ncc1 + [H]	478.0
C-H	CN(C)c1[c]cnc(C(N)=O)c1 + [H]	471.4
C-H	CN(C)c1c[c]nc(C(N)=O)c1 + [H]	451.4
C-N	CN(C)c1ccnc([C]=O)c1 + [NH2]	440.0
C-C	CN(C)c1c[c]ncc1 + N[C]=O	422.9
C-N	C[N]C + NC(=O)c1c[c]ccn1	412.0
C-H	[CH2]N(C)c1ccnc(C(N)=O)c1 + [H]	379.8
C-N	[CH3] + C[N]c1ccnc(C(N)=O)c1	316.6

**CC(=O)Oc1cc(CO)nc(C2CC2)c1**

bond	radicals formed	bond dissociation enthalpy (kJ/mol)
C-H	CC(=O)Oc1[c]c(C2CC2)nc(CO)c1 + [H]	478.0
C-H	CC(=O)Oc1[c]c(CO)nc(C2CC2)c1 + [H]	477.7
C-C	CC(=O)Oc1c[c]nc(CO)c1 + [CH]1CC1	470.5
C-H	CC(=O)Oc1cc(CO)nc(C2[CH]C2)c1 + [H]	455.8
O-H	CC(=O)Oc1cc(C[O])nc(C2CC2)c1 + [H]	444.9
C-H	CC(=O)Oc1cc(CO)nc([C]2CC2)c1 + [H]	421.7
C-O	CC([O])=O + OCc1c[c]cc(C2CC2)n1	417.7
C-H	[CH2]C(=O)Oc1cc(CO)nc(C2CC2)c1 + [H]	411.8
C-C	CC(=O)Oc1c[c]nc(C2CC2)c1 + [CH2]O	409.4
C-C	[CH3] + O=[C]Oc1cc(CO)nc(C2CC2)c1	399.2
C-O	[CH2]c1cc(OC(C)=O)cc(C2CC2)n1 + [OH]	355.0
C-O	C[C]=O + [O]c1cc(CO)nc(C2CC2)c1	344.6
C-H	CC(=O)Oc1cc([CH]O)nc(C2CC2)c1 + [H]	334.8

**CC(=O)NC1CC(=O)N(Cc2ccccc2)C1**

bond	radicals formed	bond dissociation enthalpy (kJ/mol)
C-H	CC(=O)NC1CC(=O)N(Cc2cc[c]cc2)C1 + [H]	472.0
C-H	CC(=O)NC1CC(=O)N(Cc2[c]cccc2)C1 + [H]	471.2
C-H	CC(=O)NC1CC(=O)N(Cc2c[c]ccc2)C1 + [H]	471.0
N-H	CC(=O)[N]C1CC(=O)N(Cc2ccccc2)C1 + [H]	451.3
C-H	[CH2]C(=O)NC1CC(=O)N(Cc2ccccc2)C1 + [H]	414.6
C-N	C[C]=O + [NH]C1CC(=O)N(Cc2ccccc2)C1	406.6
C-H	CC(=O)NC1[CH]C(=O)N(Cc2ccccc2)C1 + [H]	403.6
C-C	[CH2]N1CC(NC(C)=O)CC1=O + [c]1ccccc1	402.3
C-N	CC([NH])=O + O=C1C[CH]CN1Cc1ccccc1	396.6
C-H	CC(=O)N[C]1CC(=O)N(Cc2ccccc2)C1 + [H]	391.3
C-H	CC(=O)NC1[CH]N(Cc2ccccc2)C(=O)C1 + [H]	389.3
C-C	[CH3] + O=[C]NC1CC(=O)N(Cc2ccccc2)C1	371.8
C-H	CC(=O)NC1CC(=O)N([CH]c2ccccc2)C1 + [H]	366.1
C-N	CC(=O)NC1C[N]C(=O)C1 + [CH2]c1ccccc1	353.0

**O=S(=O)(CC(F)(F)F)NCF**

bond	radicals formed	bond dissociation enthalpy (kJ/mol)
C-F	O=S(=O)(C[C](F)F)NCF + [F]	526.8
C-F	[CH2]NS(=O)(=O)CC(F)(F)F + [F]	470.8
N-H	O=S(=O)(CC(F)(F)F)[N]CF + [H]	449.8
C-H	O=S(=O)([CH]C(F)(F)F)NCF + [H]	437.1
C-H	O=S(=O)(CC(F)(F)F)N[CH]F + [H]	424.1
C-N	[NH]S(=O)(=O)CC(F)(F)F + [CH2]F	406.6
C-C	[CH2]S(=O)(=O)NCF + F[C](F)F	405.2
N-S	O=[S](=O)CC(F)(F)F + [NH]CF	322.4
C-S	O=[S](=O)NCF + [CH2]C(F)(F)F	302.2

**C=CC(C=C)OC(C)=N**

bond	radicals formed	bond dissociation enthalpy (kJ/mol)
C-H	[CH]=CC(C=C)OC(C)=N + [H]	466.2
C-H	C=[C]C(C=C)OC(C)=N + [H]	458.6
C-O	C=CC([O])C=C + C[C]=N	412.0
N-H	C=CC(C=C)OC(C)=[N] + [H]	409.5
C-H	[CH2]C(=N)OC(C=C)C=C + [H]	402.7
C-C	C=CC(C=C)O[C]=N + [CH3]	395.7
C-C	[CH]=C + C=C[CH]OC(C)=N	348.9
C-H	C=C[C](C=C)OC(C)=N + [H]	325.6
C-O	C=C[CH]C=C + CC(=N)[O]	229.3

**CC(=O)NCCC(=O)O**

bond	radicals formed	bond dissociation enthalpy (kJ/mol)
O-H	CC(=O)NCCC([O])=O + [H]	463.0
C-O	CC(=O)NCC[C]=O + [OH]	460.9
N-H	CC(=O)[N]CCC(=O)O + [H]	460.7
C-H	[CH2]C(=O)NCCC(=O)O + [H]	411.9
C-N	C[C]=O + [NH]CCC(=O)O	411.3
C-N	CC([NH])=O + [CH2]CC(=O)O	409.4
C-H	CC(=O)NC[CH]C(=O)O + [H]	404.1
C-C	[CH2]CNC(C)=O + O=[C]O	400.7
C-H	CC(=O)N[CH]CC(=O)O + [H]	393.9
C-C	[CH3] + O=[C]NCCC(=O)O	371.7
C-C	[CH2]NC(C)=O + [CH2]C(=O)O	343.4

**CC(C)c1ccc(C(C)(C)C)o1**

bond	radicals formed	bond dissociation enthalpy (kJ/mol)
C-H	CC(C)c1[c]cc(C(C)(C)C)o1 + [H]	499.7
C-H	CC(C)c1c[c]c(C(C)(C)C)o1 + [H]	499.4
C-C	C[CH]C + CC(C)(C)c1cc[c]o1	462.1
C-C	CC(C)c1cc[c]o1 + C[C](C)C	457.8
C-H	[CH2]C(C)c1ccc(C(C)(C)C)o1 + [H]	429.9
C-H	[CH2]C(C)(C)c1ccc(C(C)C)o1 + [H]	429.9
C-H	C[C](C)c1ccc(C(C)(C)C)o1 + [H]	345.8
C-C	[CH3] + C[CH]c1ccc(C(C)(C)C)o1	308.5
C-C	C[C](C)c1ccc(C(C)C)o1 + [CH3]	305.8

**CS(=O)(=O)c1cccc(S(=O)(=O)NCN)c1**

bond	radicals formed	bond dissociation enthalpy (kJ/mol)
C-H	CS(=O)(=O)c1[c]c(S(=O)(=O)NCN)ccc1 + [H]	482.6
C-H	CS(=O)(=O)c1[c]ccc(S(=O)(=O)NCN)c1 + [H]	481.4
C-H	CS(=O)(=O)c1cc[c]c(S(=O)(=O)NCN)c1 + [H]	480.4
C-H	CS(=O)(=O)c1c[c]cc(S(=O)(=O)NCN)c1 + [H]	475.6
C-H	[CH2]S(=O)(=O)c1cccc(S(=O)(=O)NCN)c1 + [H]	437.2
N-H	CS(=O)(=O)c1cccc(S(=O)(=O)NC[NH])c1 + [H]	424.5
N-H	CS(=O)(=O)c1cccc(S(=O)(=O)[N]CN)c1 + [H]	423.6
C-H	CS(=O)(=O)c1cccc(S(=O)(=O)N[CH]N)c1 + [H]	383.5
C-N	CS(=O)(=O)c1cccc(S([NH])(=O)=O)c1 + [CH2]N	358.4
C-N	[CH2]NS(=O)(=O)c1cccc(S(C)(=O)=O)c1 + [NH2]	350.1
C-S	CS(=O)(=O)c1c[c]ccc1 + NCN[S](=O)=O	347.0
C-S	C[S](=O)=O + NCNS(=O)(=O)c1c[c]ccc1	345.0
N-S	CS(=O)(=O)c1cccc([S](=O)=O)c1 + [NH]CN	311.2
C-S	[CH3] + NCNS(=O)(=O)c1cccc([S](=O)=O)c1	304.2